## Computed proton affinities of CCOCc1coc(C(C)OC2(CNc3cn[nH]n3)CCOC2)n1 (gas phase, 298.15 K, machine-learned potential, ±3 kJ/mol)

ion formed: atom | proton affinity (kJ/mol)
CCOCc1coc(C(C)OC2(CNc3cn[nH][nH+]3)CCOC2)n1: N | 1002.5
CCOCc1coc(C(C)OC2(C[NH2+]c3cn[nH]n3)CCOC2)n1: N | 980.9
CCOCc1coc(C(C)OC2(CNc3cn[nH]n3)CCOC2)[nH+]1: N | 974.4
CCOCc1coc(C(C)OC2(CNc3c[nH+][nH]n3)CCOC2)n1: N | 931.9
CCOCc1coc(C(C)[OH+]C2(CNc3cn[nH]n3)CCOC2)n1: O | 880.7